Vibrations, computed (gas phase, harmonic)

CC(=O)c1cccc(S(=O)(=O)NCN(C)C)c1, C11H16N2O3S

Frequencies (harmonic, cm-1): 19, 37, 49, 58, 71, 113, 122, 157, 183, 219, 230, 238, 246, 271, 294, 318, 346, 362, 366, 390, 404, 422, 442, 480, 499, 541, 593, 605, 625, 670, 692, 698, 799, 820, 846, 887, 921, 964, 969, 1014, 1015, 1048, 1049, 1071, 1076, 1101, 1109, 1113, 1129, 1134, 1181, 1191, 1195, 1251, 1291, 1313, 1321, 1328, 1343, 1374, 1397, 1423, 1441, 1442, 1452, 1476, 1478, 1486, 1492, 1498, 1509, 1513, 1514, 1522, 1625, 1644, 1748, 2946, 2947, 2952, 3044, 3074, 3077, 3088, 3114, 3126, 3138, 3167, 3195, 3208, 3215, 3232, 3600
Zero-point energy: 167.8 kcal/mol
Entropy at 298.15 K (vibrations below 60 cm^-1 counted as 60): 561.2 J/(mol K)
Rotational constants (GHz): 0.569, 0.347, 0.271

CC(C)(C)CNS(=O)(=O)c1cccc(C2CC2)c1, C14H21NO2S

Frequencies (harmonic, cm-1): 14, 20, 36, 63, 73, 107, 116, 152, 178, 203, 221, 226, 262, 276, 292, 312, 321, 334, 349, 370, 385, 406, 411, 447, 466, 504, 536, 549, 596, 625, 642, 694, 707, 765, 786, 805, 834, 839, 877, 905, 927, 935, 940, 947, 950, 956, 961, 966, 1000, 1013, 1052, 1053, 1078, 1079, 1081, 1107, 1112, 1120, 1133, 1186, 1195, 1207, 1214, 1226, 1251, 1255, 1298, 1306, 1324, 1343, 1384, 1397, 1402, 1405, 1416, 1432, 1454, 1463, 1477, 1486, 1491, 1495, 1501, 1508, 1513, 1518, 1527, 1528, 1623, 1649, 2999, 3022, 3026, 3033, 3096, 3097, 3102, 3105, 3106, 3110, 3123, 3146, 3149, 3172, 3177, 3184, 3198, 3218, 3233, 3246, 3565
Zero-point energy: 208.3 kcal/mol
Entropy at 298.15 K (vibrations below 60 cm^-1 counted as 60): 578.4 J/(mol K)
Rotational constants (GHz): 0.586, 0.212, 0.204

CC(C)(C)CNS(=O)(=O)c1cccc(C=O)c1, C12H17NO3S

Frequencies (harmonic, cm-1): 16, 24, 31, 71, 92, 127, 136, 184, 200, 226, 232, 240, 263, 274, 288, 299, 326, 337, 370, 390, 407, 431, 452, 467, 502, 510, 584, 599, 622, 659, 699, 747, 765, 817, 862, 889, 927, 936, 951, 956, 961, 962, 967, 1013, 1014, 1025, 1053, 1080, 1098, 1111, 1123, 1181, 1196, 1227, 1238, 1255, 1298, 1313, 1327, 1342, 1385, 1400, 1404, 1406, 1406, 1433, 1457, 1463, 1486, 1490, 1495, 1500, 1512, 1513, 1518, 1528, 1627, 1643, 1759, 2941, 3003, 3022, 3026, 3034, 3097, 3097, 3102, 3107, 3107, 3112, 3123, 3187, 3194, 3204, 3213, 3575
Zero-point energy: 174.8 kcal/mol
Entropy at 298.15 K (vibrations below 60 cm^-1 counted as 60): 557.6 J/(mol K)
Rotational constants (GHz): 0.613, 0.253, 0.214